Bond lengths and angles of CP(C)[C@H]1NC[C@@H]2CCC[C@@H]21, calculated (isolated molecules, atoms numbered as in the SMILES, hydrogens last)

bond,length (Å)
C1-P2,1.837
P2-C3,1.835
P2-C4,1.844
C4-N5,1.468
N5-C6,1.464
C6-C7,1.539
C7-C8,1.533
C8-C9,1.529
C9-C10,1.529
C10-C11,1.536
C11-C4,1.547
C11-C7,1.558

angle,value (degrees)
C1-P2-C3,99.4
C1-P2-C4,99.8
C3-P2-C4,99.5
P2-C4-N5,109.8
P2-C4-C11,113.7
N5-C4-C11,107.2
C4-N5-C6,103.7
N5-C6-C7,107.2
C6-C7-C8,113.9
C6-C7-C11,103.8
C8-C7-C11,105.8
C7-C8-C9,103.8
C8-C9-C10,102.9
C9-C10-C11,104.3